# Computed acidities (gas phase, 298.15 K, ±2 kJ/mol)

## c1nc2c([nH]1)CNCC2

| ion formed | atom | deprotonation enthalpy (kJ/mol) |
| --- | --- | --- |
| c1nc2c([n-]1)CNCC2 | N | 1452 |
| c1nc2c([nH]1)C[N-]CC2 | N | 1613 |

## c1nc2c([nH]1)NC2

| ion formed | atom | deprotonation enthalpy (kJ/mol) |
| --- | --- | --- |
| c1nc2c([n-]1)NC2 | N | 1446 |
| c1nc2c([nH]1)[N-]C2 | N | 1547 |

## c1nc2c([nH]1)OCC2

| ion formed | atom | deprotonation enthalpy (kJ/mol) |
| --- | --- | --- |
| c1nc2c([n-]1)OCC2 | N | 1440 |

## c1nc2c([nH]1)OCNC2

| ion formed | atom | deprotonation enthalpy (kJ/mol) |
| --- | --- | --- |
| c1nc2c([n-]1)OCNC2 | N | 1442 |

## c1nc2c([nH]1)SCN2CCCC1COCN1

| ion formed | atom | deprotonation enthalpy (kJ/mol) |
| --- | --- | --- |
| c1nc2c([n-]1)SCN2CCCC1COCN1 | N | 1411 |
| c1nc2c([nH]1)SCN2CCCC1COC[N-]1 | N | 1565 |